Bond strengths of CC1CCC(O)C1=O (calculated, gas phase, 298.15 K, from a machine-learned potential, ±1.9 kJ/mol)

bond,radicals formed,bond dissociation enthalpy (kJ/mol)
O-H,CC1CCC([O])C1=O + [H] (hydrogen atom),437
C-H,[CH2]C1CCC(O)C1=O + [H] (hydrogen atom),425
C-H,CC1C[CH]C(O)C1=O + [H] (hydrogen atom),422
C-H,CC1[CH]CC(O)C1=O + [H] (hydrogen atom),412
C-O,CC1CC[CH]C1=O + [OH] (hydroxyl radical),364
C-H,C[C]1CCC(O)C1=O + [H] (hydrogen atom),361
C-C,[CH3] (methyl radical) + O=C1[CH]CCC1O,340
C-H,CC1CC[C](O)C1=O + [H] (hydrogen atom),328